# Calculated vibrations (isolated molecules, harmonic)

## N#Cc1ccc(C(=O)O)nn1, C6H3N3O2

Harmonic vibrations (cm^-1): 76, 95, 130, 212, 226, 339, 372, 403, 495, 561, 567, 569, 665, 708, 733, 737, 815, 838, 889, 1020, 1062, 1102, 1158, 1179, 1233, 1278, 1361, 1418, 1459, 1598, 1623, 1841, 2294, 3218, 3232, 3640
Zero-point energy: 234.1 kJ/mol
Entropy at 298.15 K (vibrations below 60 cm^-1 counted as 60): 388.6 J/(mol K)
Rotational constants (GHz): 3.929, 0.615, 0.532

## COc1c([N+](=O)[O-])cc(C)cc1C(F)(F)F, C9H8F3NO3

Harmonic vibrations (cm^-1): 31, 46, 54, 72, 104, 108, 133, 153, 168, 206, 226, 288, 308, 317, 338, 389, 408, 442, 479, 508, 548, 586, 619, 666, 705, 748, 768, 783, 813, 895, 904, 948, 966, 1031, 1044, 1070, 1123, 1178, 1184, 1203, 1213, 1227, 1261, 1292, 1318, 1353, 1395, 1424, 1456, 1475, 1498, 1501, 1507, 1509, 1532, 1594, 1627, 1674, 3045, 3046, 3116, 3123, 3138, 3172, 3208, 3208
Zero-point energy: 439.4 kJ/mol
Entropy at 298.15 K (vibrations below 60 cm^-1 counted as 60): 521.5 J/(mol K)
Rotational constants (GHz): 0.714, 0.457, 0.306

## C#C[C@H]1CCC[C@H]1C(=O)C[C@@H](C)c1ccccc1, C17H20O

Harmonic vibrations (cm^-1): 20, 25, 37, 44, 54, 96, 108, 142, 159, 209, 226, 244, 251, 265, 295, 332, 365, 410, 436, 450, 515, 546, 558, 565, 611, 627, 648, 652, 686, 713, 741, 767, 780, 810, 815, 861, 862, 902, 916, 925, 932, 951, 962, 990, 1006, 1010, 1016, 1030, 1041, 1052, 1071, 1081, 1101, 1124, 1130, 1151, 1172, 1173, 1195, 1202, 1222, 1228, 1238, 1267, 1286, 1302, 1317, 1323, 1343, 1346, 1350, 1355, 1367, 1385, 1395, 1415, 1476, 1489, 1493, 1498, 1502, 1508, 1518, 1533, 1631, 1652, 1763, 2167, 3030, 3037, 3043, 3046, 3057, 3060, 3068, 3073, 3106, 3108, 3113, 3115, 3120, 3128, 3173, 3175, 3186, 3195, 3206, 3462
Zero-point energy: 854.9 kJ/mol
Entropy at 298.15 K (vibrations below 60 cm^-1 counted as 60): 559.0 J/(mol K)
Rotational constants (GHz): 0.624, 0.316, 0.263

## CC(=O)CCC(=O)C(N)=O, C6H9NO3

Harmonic vibrations (cm^-1): 24, 52, 54, 97, 130, 188, 245, 293, 300, 357, 392, 430, 466, 526, 576, 619, 637, 707, 737, 788, 883, 947, 990, 1034, 1060, 1096, 1120, 1189, 1214, 1255, 1364, 1383, 1406, 1427, 1440, 1457, 1475, 1487, 1603, 1762, 1779, 1784, 3043, 3047, 3066, 3094, 3115, 3116, 3164, 3602, 3746
Zero-point energy: 393.4 kJ/mol
Entropy at 298.15 K (vibrations below 60 cm^-1 counted as 60): 437.9 J/(mol K)
Rotational constants (GHz): 2.948, 0.712, 0.669

## CC(=O)ONc1cnsc1, C5H6N2O2S

Harmonic vibrations (cm^-1): 35, 43, 58, 79, 195, 263, 335, 386, 465, 514, 578, 613, 645, 697, 731, 794, 814, 831, 876, 915, 928, 1004, 1016, 1069, 1070, 1165, 1249, 1260, 1400, 1403, 1411, 1482, 1488, 1518, 1569, 1798, 3068, 3149, 3182, 3211, 3247, 3463
Zero-point energy: 299.2 kJ/mol
Entropy at 298.15 K (vibrations below 60 cm^-1 counted as 60): 415.6 J/(mol K)
Rotational constants (GHz): 2.696, 0.650, 0.610